Computed conformers of CC(=O)c1cccnc1-c1ccc(C)cc1 (gas phase, atoms numbered as in the SMILES, hydrogens last, machine-learned potential, ±0.4 kJ/mol)

conformer: shape, relative energy (kJ/mol)
- 1: C1-C2-C4-C5 125°; N8-C9-C10-C11 139°, 0.0
- 2: C1-C2-C4-C5 -133°; N8-C9-C10-C11 41°, 0.4
- 3: C1-C2-C4-C5 -40°; N8-C9-C10-C11 136°, 12.1